Computed geometry (gas phase, Å, at the energy minimum):

32
C14H16OS
C -1.769 2.918 2.939
H -2.147 3.914 3.123
H 1.920 -2.362 -0.795
H -0.432 -0.647 2.292
H -1.593 0.137 -2.002
H 3.157 -1.272 -3.359
C -0.799 0.355 2.465
H 1.831 0.568 -1.559
H -0.461 -2.272 -0.512
C 1.315 -0.380 -1.419
C -0.687 1.331 1.474
C -1.877 1.939 3.924
H 0.346 0.225 -3.293
H 0.963 -0.728 0.705
C -1.393 0.658 3.686
H -1.626 -1.103 0.117
C -1.179 2.615 1.721
H -1.085 3.359 0.943
C 0.433 -0.337 -0.165
C -0.059 1.064 0.141
C 0.334 -0.616 -2.605
C 2.562 -1.991 -2.795
H -1.477 -0.104 4.447
C 2.331 -1.527 -1.367
H 3.257 -1.211 -0.885
C -0.770 -1.226 -0.546
O 0.017 1.951 -0.688
C -1.057 -0.813 -1.987
S 0.898 -2.107 -3.492
H -2.338 2.174 4.873
H 3.039 -2.967 -2.856
H -1.655 -1.546 -2.525

Structure: O=C(c1ccccc1)[C@H]1CC[C@@H]2SCC[C@@H]21

42
C17H23NO
H 2.792 3.626 -2.932
H 1.190 4.708 -4.474
H -2.023 2.566 -2.602
H 1.684 -1.573 1.139
C 0.864 -0.553 2.814
O -1.826 1.041 -0.743
C 0.321 0.506 0.130
H 2.425 0.667 1.995
H -0.998 -4.469 0.389
H -1.223 4.183 -4.314
C 1.738 3.396 -2.867
H -0.106 -0.421 3.307
H -0.673 -1.203 -1.511
C -0.242 -0.844 0.580
H -2.605 -1.935 -0.136
C -0.521 3.710 -3.642
H -1.197 -0.627 1.070
N -1.145 -3.237 2.023
H -0.448 1.667 1.756
C -0.625 1.216 -0.821
C -0.974 2.808 -2.691
H 1.529 -1.019 3.545
H 0.654 -3.071 3.047
C 0.837 4.005 -3.732
C 1.415 0.802 2.394
H 0.961 2.393 0.999
C 1.286 2.486 -1.918
C -0.074 2.184 -1.822
C 0.270 -2.899 2.038
H 0.334 -2.432 -0.777
H -2.065 -3.134 -1.295
C 0.696 -1.477 1.611
H -2.637 -4.127 0.895
C -1.660 -3.670 0.731
H 1.500 1.468 3.254
C 0.535 1.444 1.331
C -1.786 -2.620 -0.372
H -1.714 -2.503 2.422
C -0.530 -1.784 -0.599
H 1.282 0.335 -0.365
H 1.999 2.022 -1.253
H 0.762 -3.633 1.398

Structure: O=C(c1ccccc1)[C@H]1CCC[C@H]2CNCCC[C@@H]21

28
C12H14OS
C -0.157 0.197 3.070
S 0.941 0.917 -2.902
H 3.416 -1.021 2.257
C -0.627 0.550 -3.723
C -0.478 -0.133 -0.762
H -0.375 0.347 -4.763
C 2.064 -0.382 3.797
O -1.994 0.383 1.003
H -2.369 0.492 -1.549
C -0.863 0.064 0.695
H 0.498 0.289 5.106
H 1.775 -0.778 0.452
H 0.190 -0.993 -0.842
C 1.483 -0.540 1.465
H 1.150 1.314 -0.594
C 2.417 -0.679 2.487
H -0.369 1.979 -1.194
H -1.252 1.446 -3.697
H -2.268 -1.222 -1.230
H 2.790 -0.492 4.590
C 0.189 -0.101 1.749
H -1.163 0.534 3.272
C 0.774 0.057 4.088
H -2.269 -0.818 -3.653
C 0.291 1.108 -1.231
C -1.710 -0.375 -1.628
H -0.728 -1.518 -3.173
C -1.354 -0.626 -3.090

Structure: O=C(c1ccccc1)[C@H]1CCCSC1

38
C16H17N3O2
C -2.170 2.091 -1.604
H 0.786 -1.629 -2.304
H 3.472 -0.224 -0.344
H -3.082 -1.363 -0.652
C 1.422 0.157 0.122
H -1.592 1.897 2.210
H 3.191 1.358 0.386
C -0.283 -1.537 -2.263
H -0.159 1.407 -1.798
C 3.326 -0.271 1.784
H 1.274 0.329 -0.943
C 0.555 1.151 0.886
C 2.917 0.304 0.435
H 0.929 -1.075 2.573
H 2.916 0.353 2.583
H 1.495 -1.947 -0.278
C 0.973 -1.301 0.432
H 1.090 -2.742 2.015
N -2.495 -1.384 -2.699
C -1.768 1.956 1.146
C -0.735 1.597 0.276
C -0.514 -1.486 0.259
H 4.413 -0.262 1.860
O -1.291 -1.578 1.177
C -0.944 1.669 -1.103
C 1.412 -1.719 1.829
H -2.324 2.140 -2.672
C -2.320 -1.421 -1.410
N -0.990 -1.518 -1.068
C -2.996 2.361 0.644
H -1.068 -1.468 -4.307
N 2.867 -1.656 1.874
C -3.198 2.429 -0.733
H -4.156 2.741 -1.124
O 0.874 1.542 1.991
H -3.796 2.621 1.323
C -1.222 -1.462 -3.243
H 3.192 -2.063 2.740

Structure: O=C(c1ccccc1)[C@H]1CCNC[C@H]1C(=O)n1ccnc1

29
C13H12N2O2
C 1.019 1.146 1.111
O 1.340 -1.108 1.721
C -0.396 -0.797 0.126
N -2.678 -3.665 -0.381
C 0.660 3.447 0.464
C 0.703 -0.314 1.058
H -1.579 -0.222 -2.440
C -0.964 -1.117 -2.331
H 0.111 4.181 -0.109
C 2.072 1.555 1.934
H 0.890 -1.665 -1.358
H 2.607 0.804 2.497
H 3.228 3.205 2.660
H -0.503 1.813 -0.266
C 0.315 2.103 0.378
C -0.915 -2.167 0.568
H -0.554 -1.349 -3.312
C 1.709 3.845 1.284
H 0.671 0.065 -1.565
C -1.816 -2.237 -1.839
H -0.066 -2.833 0.723
C -1.805 -2.706 -0.498
H 1.975 4.890 1.351
C 0.152 -0.860 -1.314
H -1.445 -2.100 1.516
C 2.414 2.896 2.021
N -2.690 -2.919 -2.520
O -3.233 -3.810 -1.629
H -1.222 -0.080 0.149

Structure: O=C(c1ccccc1)[C@H]1CCc2nonc2C1

28
C11H12F2N2O
H -2.605 -1.768 -1.792
N -2.688 -1.365 1.727
H -1.233 -0.230 2.721
C 1.196 1.075 -0.037
N -1.705 -0.672 -0.298
F -0.617 -1.712 -1.987
C 2.883 2.732 -0.533
H -3.066 0.455 0.800
F -1.623 -2.989 -0.557
O -0.622 1.585 1.371
H -2.764 -2.345 1.488
C -0.038 0.735 0.728
H 3.294 3.721 -0.386
C -1.285 -1.074 2.038
H 1.227 3.035 0.811
H -0.810 -1.939 2.493
H 3.461 -0.129 -2.256
H 1.422 -0.803 -1.075
C 2.980 0.566 -1.582
C 1.828 0.182 -0.903
C -2.929 -0.589 0.527
C -1.704 -1.756 -1.184
H -3.797 -0.941 -0.026
C 3.510 1.836 -1.396
H 4.408 2.130 -1.920
C 1.731 2.355 0.139
H 0.148 -1.410 0.396
C -0.604 -0.685 0.691

Structure: O=C(c1ccccc1)[C@H]1CNCN1C(F)F